# Isomers, calculated (gas phase, 298.15 K)

## C11H8F3NS (±3 kJ/mol)

isomer: ΔH relative to the lowest isomer listed (kJ/mol)
- FC(F)(F)c1ccc(-c2ccc(S)[nH]2)cc1: 4.0
- N#CCC(=S)Cc1ccc(C(F)(F)F)cc1: 75.3
- Nc1ccc(-c2ccc(C(F)(F)F)s2)cc1: 0.0
- C=C[C@@H](SC#N)c1ccc(C(F)(F)F)cc1: 109.7

## C2H7NO2Si (±0.7 kJ/mol)

- O/N=C(\O)C[SiH3]: 0.0
- O/N=C(/O)C[SiH3]: 12.2

## C12H21NO (±1 kJ/mol)

- OCC[C@@H]1C[C@@H]2CN[C@@H]3CCCC[C@]123: 105.3
- OCC[C@@H]1C[C@H]2CN[C@@H]3CCCC[C@]123: 0.0
- OCC[C@@H]1C[C@H]2CN[C@H]3CCCC[C@@]123: 107.6
- OCC[C@@H]1C[C@H]2CN[C@@H]3CCCC[C@@]123: 221.0

## C9H14O (±0.8 kJ/mol)

- C=C(C)[C@@H]1C[C@H]1/C=C/CO: 1.4
- C=C(C)[C@@H]1C[C@H]1/C=C\CO: 5.6
- C=C(C)[C@@H]1C[C@@H]1/C=C/CO: 0.0
- C=C(C)[C@@H]1C[C@@H]1/C=C\CO: 7.1

## C13H13NO3 (±1.1 kJ/mol)

- COCC(=O)/C=C/[C@@H](O)c1ccc(C#N)cc1: 3.4
- COCC(=O)/C=C\[C@@H](O)c1ccc(C#N)cc1: 0.0

## C5H12N2O3 (±1.9 kJ/mol)

- CO[C@@](O)(CN)CC(N)=O: 0.0
- CN(C)CNC(=O)COO: 319.1
- COOCC(=O)NCCN: 307.4
- CN(C)CC(O)(O)C(N)=O: 12.7
- COC(CN)(OC)C(N)=O: 75.0

## C3H4O3S (±1.4 kJ/mol)

- C#CCS(=O)(=O)O: 215.8
- O=C(O)CC(O)=S: 0.0

## C3H8N2O (±1.2 kJ/mol)

- C[C@@H](CN)N=O: 304.1
- C/N=N/CCO: 234.3
- CCNC(N)=O: 0.0
- NCNCC=O: 151.4